Enthalpies of isomers of C12H16N3O2PS, calculated (gas phase, 298.15 K, ±0.04 eV)

isomer: ΔH relative to the lowest isomer listed (eV)
CNc1c(P(C)C)ccc(Sc2ncco2)c1NO: 2.451
CP(C)N(N)c1cc(S(N)(=O)=O)c2ccccc2c1: 0.614
Cc1ncc(NS(=O)(=O)c2ccccc2)n1P(C)C: 0.000